## Computed reaction thermochemistry (isolated molecules, 298.15 K, from a machine-learned potential, ±2 kJ/mol)

| reaction | type | reaction enthalpy (kJ/mol) | Gibbs energy of reaction (kJ/mol) |
| --- | --- | --- | --- |
| NC(=O)COCF + methane, C = CCOCF + formamide, NC=O | exchange of groups with methane | 30 | 21 |
| NC(=O)COCF + water, O = ammonia, N + O=C(O)COCF | hydrolysis of the C(=O)-N bond | 14 | 15 |
| NC(=O)COCF + chlorine, ClCl = NC(=O)COC(F)Cl + hydrogen chloride, Cl | chlorination of a saturated carbon | -129 | -126 |
| NC(=O)COCF + methane, C = acetamide, CC(N)=O + COCF | exchange of groups with methane | 19 | 6 |
| NC(=O)COCF + chlorine, ClCl = NC(=O)C(Cl)OCF + hydrogen chloride, Cl | chlorination of a saturated carbon | -119 | -116 |